## Reaction enthalpies from bond strengths, calculated (gas phase, 298.15 K, bond dissociation enthalpies in kcal/mol, machine-learned potential, ±0.5 kcal/mol)

CC(=N)OCCCO + ClCl → Cl + CC(=N)OC(Cl)CCO; broken H-C in CC(=N)OCCCO 96.7, Cl-Cl in ClCl 57.8; formed H-Cl in Cl 103.0, C-Cl in CC(=N)OC(Cl)CCO 81.5; ΔH 154.5 - 184.5 = -30.0 kcal/mol

CC(=N)OCF + O → N=C(CO)OCF + [H][H]; broken C-H in CC(=N)OCF 96.3, O-H in O 118.6; formed C-O in N=C(CO)OCF 87.8, H-H in [H][H] 104.1; ΔH 214.9 - 191.9 = 23.0 kcal/mol